**Calculated enthalpies of isomers (gas phase, 298.15 K, from a machine-learned potential, ±0.009 eV)**

C11H12N2O:

| isomer | ΔH relative to the lowest isomer listed (eV) |
| --- | --- |
| CC#CC/C(=N/O)c1ccc(N)cc1 | 0.074 |
| CC#CC/C(=N\O)c1ccc(N)cc1 | 0.000 |

C7H13BrO:

| isomer | ΔH relative to the lowest isomer listed (eV) |
| --- | --- |
| CC(C)[C@@H](Br)C[C@@H]1CO1 | 0.026 |
| CC(C)[C@@H](Br)C[C@H]1CO1 | 0.000 |